## Conformers, computed (isolated molecules, atoms numbered as in the SMILES, hydrogens last, from a machine-learned potential, ±0.004 eV)

### CC(C)(CC(F)(F)F)c1[nH]nnc1OC[N+](=O)[O-]

conformer: shape | ΔE (eV)
- 1: C1-C2-C4-C5 -51°; C2-C4-C5-F6 73°; C1-C2-C9-N10 8°; N12-C13-O14-C15 29°; C13-O14-C15-N16 81° | 0.000
- 2: C1-C2-C4-C5 -171°; C2-C4-C5-F6 -48°; C1-C2-C9-N10 117°; N12-C13-O14-C15 -25°; C13-O14-C15-N16 -79° | 0.008
- 3: C1-C2-C4-C5 -65°; C2-C4-C5-F6 178°; C1-C2-C9-N10 -4°; N12-C13-O14-C15 -25°; C13-O14-C15-N16 -78° | 0.044

### CCc1cccc(NC(C)=O)c1

- 1: C1-C2-C3-C4 -95°; C6-C7-N8-C9 180°; C7-N8-C9-C10 179° | 0.000
- 2: C1-C2-C3-C4 -91°; C6-C7-N8-C9 -180°; C7-N8-C9-C10 177° | 0.003
- 3: C1-C2-C3-C4 -85°; C6-C7-N8-C9 7°; C7-N8-C9-C10 176° | 0.012

### C#C[C@H]1CCC[C@@H](C(F)(F)F)C1

- 1: C6-C7-C8-F9 -178°; C2 on C3 equatorial; C8 on C7 equatorial | 0.000
- 2: C6-C7-C8-F9 -174° | 0.255

### C=C[C@H](S/C=C/C(=C)C)P(C)C

- 1: C1-C2-C3-S4 -122°; C2-C3-S4-C5 64°; C3-S4-C5-C6 -168°; C5-C6-C7-C8 179°; C2-C3-P10-C11 -168° | 0.000
- 2: C1-C2-C3-S4 -129°; C2-C3-S4-C5 56°; C3-S4-C5-C6 -178°; C5-C6-C7-C8 -180°; C2-C3-P10-C11 -59° | 0.016
- 3: C1-C2-C3-S4 -123°; C2-C3-S4-C5 -72°; C3-S4-C5-C6 -164°; C5-C6-C7-C8 179°; C2-C3-P10-C11 -70° | 0.024
- 4: C1-C2-C3-S4 -133°; C2-C3-S4-C5 170°; C3-S4-C5-C6 -153°; C5-C6-C7-C8 178°; C2-C3-P10-C11 -60° | 0.032
- 5: C1-C2-C3-S4 16°; C2-C3-S4-C5 68°; C3-S4-C5-C6 169°; C5-C6-C7-C8 -178°; C2-C3-P10-C11 -158° | 0.061

### O=C(N[C@]1([C@H](O)c2cscn2)CCC[C@H]2NCN[C@H]21)[C@@H]1CCSC1

- 1: O1-C2-N3-C4 5°; C2-N3-C4-C5 55°; N3-C4-C5-O6 171°; C4-C5-O6-H27 -58°; C4-C5-C7-C8 -117°; N3 on C4 axial; C5 on C4 equatorial; N16 on C15 equatorial; N18 on C19 axial; hydrogen bond O6-H···N18 1.98 Å | 0.000
- 2: O1-C2-N3-C4 -16°; C2-N3-C4-C5 -164°; N3-C4-C5-O6 -174°; C4-C5-O6-H27 -48°; C4-C5-C7-C8 115°; hydrogen bond N3-H···N11 1.98 Å; hydrogen bond O6-H···N18 1.81 Å | 0.054
- 3: O1-C2-N3-C4 -2°; C2-N3-C4-C5 -56°; N3-C4-C5-O6 78°; C4-C5-O6-H27 -48°; C4-C5-C7-C8 -109°; hydrogen bond O6-H···O1 1.77 Å | 0.081
- 4: O1-C2-N3-C4 5°; C2-N3-C4-C5 -175°; N3-C4-C5-O6 66°; C4-C5-O6-H27 -88°; C4-C5-C7-C8 -106°; hydrogen bond N3-H···N11 2.07 Å; hydrogen bond N18-H···O6 2.16 Å | 0.156

### O=C(N[C@]1([C@H](O)c2cscn2)CCC[C@@H]2NCN[C@H]21)[C@H]1CCSC1

- 1: O1-C2-N3-C4 -12°; C2-N3-C4-C5 -119°; N3-C4-C5-O6 57°; C4-C5-O6-H27 44°; C4-C5-C7-C8 -128°; N3 on C4 equatorial; C5 on C4 axial; N16 on C15 equatorial; N18 on C19 equatorial; hydrogen bond N3-H···N11 2.00 Å; hydrogen bond O6-H···N18 1.88 Å; hydrogen bond N18-H···O1 2.09 Å | 0.000
- 2: O1-C2-N3-C4 5°; C2-N3-C4-C5 -175°; N3-C4-C5-O6 58°; C4-C5-O6-H27 39°; C4-C5-C7-C8 -117°; N3 on C4 equatorial; C5 on C4 axial; N16 on C15 equatorial; N18 on C19 equatorial; hydrogen bond N3-H···N11 2.09 Å; hydrogen bond O6-H···N18 1.86 Å | 0.005
- 3: O1-C2-N3-C4 8°; C2-N3-C4-C5 -49°; N3-C4-C5-O6 82°; C4-C5-O6-H27 -57°; C4-C5-C7-C8 111°; N3 on C4 equatorial; C5 on C4 axial; N16 on C15 equatorial; N18 on C19 equatorial; hydrogen bond O6-H···O1 1.71 Å; hydrogen bond N18-H···O6 2.19 Å | 0.118
- 4: O1-C2-N3-C4 -6°; C2-N3-C4-C5 -109°; N3-C4-C5-O6 -54°; C4-C5-O6-H27 -101°; C4-C5-C7-C8 -95°; N3 on C4 equatorial; C5 on C4 axial; N16 on C15 equatorial; N18 on C19 equatorial; hydrogen bond O6-H···N11 2.14 Å; hydrogen bond N18-H···O1 2.08 Å | 0.310